**Computed tautomeric equilibria (isolated molecules, 298.15 K, from a machine-learned potential, ±2 kJ/mol)**

tautomer A	tautomer B	ΔH (A to B) (kJ/mol)	ΔG (A to B) (kJ/mol)
Nc1cccc(C(O)=NCCl)c1	Nc1cccc(C(=O)NCCl)c1	-52.1	-53.0
OC1=CC(C2CC2)CN1C1CC1	O=C1CC(C2CC2)CN1C1CC1	-109.1	-110.2